Vibrations (computed, isolated molecules, harmonic)

COCc1cccnc1-c1ccc(N)cc1, C13H14N2O

Harmonic vibrations (cm^-1): 49, 60, 73, 94, 116, 134, 194, 237, 246, 272, 286, 326, 348, 372, 387, 422, 455, 503, 531, 568, 587, 628, 636, 653, 716, 741, 796, 809, 835, 840, 856, 877, 964, 968, 987, 997, 1000, 1007, 1030, 1057, 1083, 1096, 1134, 1146, 1147, 1185, 1203, 1213, 1227, 1243, 1282, 1299, 1308, 1321, 1339, 1362, 1418, 1460, 1474, 1479, 1493, 1499, 1513, 1527, 1563, 1611, 1629, 1639, 1656, 1674, 2988, 2994, 3039, 3049, 3142, 3168, 3169, 3173, 3177, 3197, 3206, 3209, 3567, 3669
Zero-point energy: 649.7 kJ/mol
Entropy at 298.15 K (vibrations below 60 cm^-1 counted as 60): 497.5 J/(mol K)
Rotational constants (GHz): 0.787, 0.381, 0.267

CC(C)(C)CC(=O)/N=C\[Si](C)(C)C, C10H21NOSi

Harmonic vibrations (cm^-1): 34, 37, 49, 98, 111, 128, 142, 155, 167, 172, 184, 207, 212, 222, 232, 271, 281, 285, 315, 330, 378, 395, 396, 406, 518, 588, 614, 662, 685, 696, 708, 713, 764, 777, 786, 851, 873, 873, 881, 919, 935, 947, 956, 963, 964, 1054, 1069, 1124, 1196, 1254, 1287, 1289, 1295, 1297, 1321, 1371, 1393, 1400, 1401, 1428, 1448, 1455, 1462, 1463, 1467, 1474, 1481, 1486, 1494, 1499, 1510, 1516, 1531, 1648, 1747, 3014, 3022, 3025, 3027, 3030, 3030, 3030, 3031, 3069, 3092, 3096, 3098, 3105, 3106, 3110, 3111, 3112, 3131, 3132, 3134, 3134
Zero-point energy: 767.9 kJ/mol
Entropy at 298.15 K (vibrations below 60 cm^-1 counted as 60): 561.7 J/(mol K)
Rotational constants (GHz): 1.361, 0.349, 0.342

CN(C)C/C=C\CC(F)(F)F, C7H12F3N

Harmonic vibrations (cm^-1): 20, 46, 58, 91, 148, 216, 248, 263, 285, 361, 368, 382, 408, 420, 517, 535, 545, 582, 661, 741, 862, 879, 936, 976, 1002, 1016, 1062, 1070, 1098, 1123, 1154, 1180, 1193, 1214, 1272, 1288, 1308, 1311, 1323, 1376, 1390, 1443, 1450, 1472, 1478, 1492, 1494, 1505, 1508, 1517, 1722, 2935, 2940, 2947, 3052, 3074, 3077, 3087, 3125, 3138, 3142, 3158, 3179
Zero-point energy: 495.6 kJ/mol
Entropy at 298.15 K (vibrations below 60 cm^-1 counted as 60): 451.9 J/(mol K)
Rotational constants (GHz): 2.141, 0.514, 0.476

C[C@@H]1N[C@@H]1C#N, C4H6N2

Harmonic vibrations (cm^-1): 147, 185, 229, 348, 400, 559, 596, 780, 808, 895, 987, 1008, 1035, 1136, 1169, 1209, 1243, 1296, 1390, 1420, 1447, 1495, 1511, 2289, 3044, 3124, 3125, 3162, 3192, 3497
Zero-point energy: 255.6 kJ/mol
Entropy at 298.15 K (vibrations below 60 cm^-1 counted as 60): 320.6 J/(mol K)
Rotational constants (GHz): 6.370, 3.027, 2.364